Distorted molecules, calculated positions (Å) and forces (eV/Å, ±0.009). Atoms in the order of the SMILES, hydrogens last

**CC(=O)OC[C@](N)(C#N)S(C)(=O)=O**

Energy above the relaxed shape: 4.242 eV

atom x y z Fx Fy Fz
C1 0.049 -0.210 3.200 2.252 1.386 2.755
C2 0.734 -0.466 1.882 2.875 0.360 -3.158
O3 1.942 -0.121 1.379 -7.511 -2.129 3.375
O4 -0.277 -1.281 1.112 5.533 1.670 0.356
C5 0.371 -1.485 -0.208 -9.086 -1.185 -0.891
C6 -0.649 -0.503 -1.129 0.145 -3.930 -1.630
N7 -2.118 -0.761 -0.958 5.699 -5.713 5.547
C8 -0.242 -0.858 -2.550 -1.989 1.512 6.170
N9 0.020 -0.994 -3.625 1.456 -0.956 -5.183
S10 -0.518 1.185 -0.937 6.266 1.035 -5.070
C11 1.267 1.557 -1.215 -2.265 2.888 -2.016
O12 -0.786 1.516 0.345 -2.182 1.530 6.409
O13 -1.121 1.760 -2.063 -2.084 0.893 -1.229
H14 -0.653 0.724 3.255 1.144 -2.099 -0.541
H15 -0.324 -1.160 3.631 -0.639 0.659 -0.868
H16 0.887 -0.018 4.010 -1.341 0.168 -1.750
H17 1.316 -1.151 -0.351 2.885 0.371 0.076
H18 -0.034 -2.547 -0.543 1.680 2.074 0.616
H19 -2.263 -0.856 0.095 -0.196 0.557 -2.205
H20 -2.627 -0.164 -1.406 -3.816 4.532 -2.991
H21 1.842 1.131 -0.494 1.810 -1.575 1.685
H22 1.486 1.381 -2.272 0.170 -0.592 0.397
H23 1.429 2.689 -1.127 -0.807 -1.454 0.148

**O=C(O)[C@H](N[SiH3])c1ccc(F)cc1**

Energy above the relaxed shape: 1.288 eV

atom x y z Fx Fy Fz
O1 2.666 -1.204 1.244 15.548 -6.335 -4.888
C2 1.731 -0.815 1.553 -18.297 7.350 5.551
O3 1.443 0.005 2.683 1.385 -0.896 -0.920
C4 0.294 -0.971 0.857 1.181 -0.111 -0.009
N5 0.455 -2.074 -0.056 -0.089 -0.092 -0.161
Si6 -0.771 -2.641 -1.108 0.014 -0.034 -0.025
C7 -0.100 0.345 0.201 0.207 -0.163 0.084
C8 -1.090 1.147 0.759 -0.037 0.003 0.022
C9 -1.441 2.358 0.174 0.040 -0.016 -0.040
C10 -0.776 2.748 -0.974 0.004 -0.041 0.020
F11 -1.108 3.915 -1.549 -0.004 0.025 -0.016
C12 0.213 1.975 -1.557 -0.015 0.012 0.001
C13 0.545 0.766 -0.960 -0.028 0.051 -0.007
H14 2.321 0.127 3.067 -0.116 0.302 0.404
H15 -0.462 -1.198 1.616 0.301 0.015 0.116
H16 1.421 -2.341 -0.172 -0.100 -0.079 -0.111
H17 -1.043 -1.766 -2.271 0.002 0.006 -0.006
H18 -2.028 -2.743 -0.338 0.005 -0.002 0.007
H19 -0.339 -3.960 -1.602 -0.006 -0.010 -0.011
H20 -1.595 0.824 1.660 0.022 0.003 -0.003
H21 -2.212 2.989 0.589 -0.015 0.012 0.012
H22 0.700 2.318 -2.457 0.002 0.007 -0.007
H23 1.307 0.139 -1.404 -0.006 -0.004 -0.012